Calculated conformers of c1nnncc1NCN1CCCN1 (isolated molecules, atoms numbered as in the SMILES, hydrogens last, from a machine-learned potential, ±0.1 kcal/mol):

conformer,shape,ΔE (kcal/mol)
1,C5-C6-N7-C8 -18°; C6-N7-C8-N9 -64°; N7-C8-N9-C10 174°,0.00
2,C5-C6-N7-C8 165°; C6-N7-C8-N9 -65°; N7-C8-N9-C10 173°,1.91
3,C5-C6-N7-C8 -160°; C6-N7-C8-N9 -103°; N7-C8-N9-C10 -61°,2.04
4,C5-C6-N7-C8 -4°; C6-N7-C8-N9 -66°; N7-C8-N9-C10 -180°,2.82